**Calculated isomers of C12H23NOS2 (isolated molecules, 298.15 K, ±0.3 kcal/mol)**

| isomer | ΔH relative to the lowest isomer listed (kcal/mol) |
| --- | --- |
| CN(C)[C@@H]1SC[C@@H]2CCCC[C@H](O)C[C@@H]2S1 | 0.0 |
| CN(C)[C@@H]1SC[C@H]2CCCC[C@@H](O)C[C@@H]2S1 | 1.3 |
| CN(C)[C@@H]1SC[C@@H]2CCCC[C@@H](O)C[C@@H]2S1 | 2.1 |
| CN(C)[C@@H]1SC[C@@H]2CCCC[C@@H](O)C[C@H]2S1 | 2.3 |